## Reaction energies (calculated, gas phase, 298.15 K, from a machine-learned potential, ±0.6 kcal/mol)

reaction: type | heat of reaction (kcal/mol) | Gibbs energy of reaction (kcal/mol)
CC(=O)NC1CCN1 + chlorine, ClCl = CC(=O)NC1(Cl)CCN1 + hydrogen chloride, Cl: chlorination of a saturated carbon | -32.3 | -31.7
CC(=O)NC1CCN1 + chlorine, ClCl = CC(=O)NC1CC(Cl)N1 + hydrogen chloride, Cl: chlorination of a saturated carbon | -33.9 | -33.4
O=[N+]([O-])C1COCO1 + 3 hydrogen, [H][H] = NC1COCO1 + 2 water, O: reduction of the nitro group with hydrogen | -109.5 | -106.2
O=[N+]([O-])C1COCO1 + chlorine, ClCl = O=[N+]([O-])C1(Cl)COCO1 + hydrogen chloride, Cl: chlorination of a saturated carbon | -24.8 | -24.3
N#Cc1cnccc1F + nitric acid, O[N+](=O)[O-] = N#Cc1cncc([N+](=O)[O-])c1F + water, O: nitration of the aromatic ring with nitric acid | -18.7 | -17.4
N#Cc1cnccc1F + methane, C = hydrogen cyanide, C#N + Cc1cnccc1F: exchange of groups with methane | 4.3 | 3.5
CC(C)(C)c1ncon1 + chlorine, ClCl = CC(C)(C)c1noc(Cl)n1 + hydrogen chloride, Cl: chlorination of the aromatic ring | -25.5 | -24.9
CC(C)(C)c1ncon1 + chlorine, ClCl = CC(C)(CCl)c1ncon1 + hydrogen chloride, Cl: chlorination of a saturated carbon | -29.1 | -28.6